Geometry, calculated (isolated molecules, Å, at the energy minimum)

17
C4H6BN3O3
C 0.712 3.293 -0.957
O -0.146 2.146 -0.950
C 0.004 -1.123 0.459
N 1.223 -1.040 1.063
B -0.786 -2.481 0.592
O -2.002 -2.514 -0.026
H 0.886 3.644 0.056
H -2.486 -3.336 0.053
H 1.667 3.051 -1.417
C 0.298 1.080 -0.283
O -0.224 -3.496 1.288
H -0.742 -4.300 1.336
C -0.509 -0.058 -0.241
N 1.920 0.055 0.982
N 1.476 1.129 0.312
H 0.180 4.037 -1.538
H -1.470 -0.090 -0.730
SMILES: COc1cc(B(O)O)nnn1

43
C15H24N2OS
H -1.933 -2.274 3.981
H -1.544 1.142 3.005
H 3.254 -2.503 -1.323
C 2.257 0.624 -2.191
H -1.223 -2.164 -0.216
H -3.742 -0.949 2.604
H 4.449 1.350 -3.976
H 0.487 2.446 -3.012
H -0.418 -2.648 1.922
H -2.520 2.775 1.005
H 1.667 -2.048 0.512
C -2.484 0.811 2.554
H -1.330 0.103 -0.624
C 0.132 0.144 0.931
C -1.306 -0.130 0.446
H 3.127 0.683 -4.974
H -2.794 -1.654 0.338
O -1.966 2.119 0.578
H 2.432 1.386 -2.934
N 0.646 2.973 -2.158
C 1.830 -1.296 -0.252
H -0.843 -1.002 3.510
H 1.536 3.444 -2.249
C -2.340 0.818 1.043
H 4.811 0.286 -5.344
C 1.353 0.878 -1.153
H 0.208 1.175 1.280
H 0.374 -0.493 1.781
H -3.238 1.560 2.814
H -3.233 -0.361 4.170
H -3.311 0.550 0.606
H -2.057 -3.224 1.892
C -1.739 -1.542 3.195
S 4.089 -0.994 -3.529
C 4.105 0.487 -4.542
C -1.727 -1.597 0.569
H -0.169 2.115 -0.550
C 2.725 -1.561 -1.281
C -1.457 -2.312 1.897
C -2.888 -0.536 3.150
C 1.134 -0.098 -0.162
C 2.939 -0.590 -2.258
N 0.707 2.107 -1.051
SMILES: CSc1ccc(C[C@H]2CCCCC[C@H]2O)c(NN)c1